## Conformers (calculated, gas phase, atoms numbered as in the SMILES, hydrogens last, machine-learned potential, ±0.1 kcal/mol)

### C#CC/C(C)=C\O

| conformer | shape | energy above the lowest (kcal/mol) |
| --- | --- | --- |
| 1 | C2-C3-C4-C5 -59°; C4-C6-O7-H15 -178° | 0.00 |
| 2 | C2-C3-C4-C5 -83°; C4-C6-O7-H15 -12° | 0.40 |

### C#CC/C(C)=C/OC

| conformer | shape | energy above the lowest (kcal/mol) |
| --- | --- | --- |
| 1 | C2-C3-C4-C5 179°; C4-C6-O7-C8 -168° | 0.00 |
| 2 | C2-C3-C4-C5 -62°; C4-C6-O7-C8 158° | 0.28 |
| 3 | C2-C3-C4-C5 -62°; C4-C6-O7-C8 178° | 0.32 |
| 4 | C2-C3-C4-C5 -63°; C4-C6-O7-C8 17° | 4.54 |
| 5 | C2-C3-C4-C5 -179°; C4-C6-O7-C8 -17° | 5.06 |

### C#CC/C(C)=C\S

| conformer | shape | energy above the lowest (kcal/mol) |
| --- | --- | --- |
| 1 | C2-C3-C4-C5 -66°; C4-C6-S7-H15 150° | 0.00 |
| 2 | C2-C3-C4-C5 -96°; C4-C6-S7-H15 -35° | 0.20 |

### C#CC/C(C)=C\[S@](C)=O

| conformer | shape | energy above the lowest (kcal/mol) |
| --- | --- | --- |
| 1 | C2-C3-C4-C5 -73°; C4-C6-S7-C8 -111° | 0.00 |
| 2 | C2-C3-C4-C5 -77°; C4-C6-S7-C8 -102° | 0.00 |
| 3 | C2-C3-C4-C5 75°; C4-C6-S7-C8 88° | 0.66 |
| 4 | C2-C3-C4-C5 55°; C4-C6-S7-C8 -117° | 0.67 |
| 5 | C2-C3-C4-C5 -54°; C4-C6-S7-C8 125° | 0.97 |

### C#CC/C(C)=C/c1ccc(OC)cc1

| conformer | shape | energy above the lowest (kcal/mol) |
| --- | --- | --- |
| 1 | C2-C3-C4-C5 -59°; C4-C6-C7-C8 -139°; C9-C10-O11-C12 -180° | 0.00 |
| 2 | C2-C3-C4-C5 58°; C4-C6-C7-C8 -41°; C9-C10-O11-C12 -179° | 0.06 |
| 3 | C2-C3-C4-C5 -61°; C4-C6-C7-C8 -42°; C9-C10-O11-C12 1° | 0.06 |
| 4 | C2-C3-C4-C5 -62°; C4-C6-C7-C8 -41°; C9-C10-O11-C12 -179° | 0.08 |

### C#CC/C=C(/C)C1CC1

| conformer | shape | energy above the lowest (kcal/mol) |
| --- | --- | --- |
| 1 | C2-C3-C4-C5 -110°; C4-C5-C7-C8 46° | 0.00 |
| 2 | C2-C3-C4-C5 134°; C4-C5-C7-C8 49° | 0.56 |
| 3 | C2-C3-C4-C5 -112°; C4-C5-C7-C8 -40° | 2.99 |